Proton affinities, computed (gas phase, 298.15 K, ±1.8 kJ/mol)

**N#CCON=O**

| ion formed | atom | proton affinity (kJ/mol) |
| --- | --- | --- |
| [NH+]#CCON=O | N | 763 |

**NC(=O)CPO**

| ion formed | atom | proton affinity (kJ/mol) |
| --- | --- | --- |
| NC(=O)C[PH2+]O | P | 898 |
| NC(=[OH+])CPO | O | 886 |

**O=C(O)c1nnon1**

| ion formed | atom | proton affinity (kJ/mol) |
| --- | --- | --- |
| OC(=[OH+])c1nnon1 | O | 733 |
| O=C(O)c1non[nH+]1 | N | 732 |
| O=C(O)c1nno[nH+]1 | N | 710 |
| O=C(O)c1n[nH+]on1 | N | 680 |
| O=C([OH2+])c1nnon1 | O | 646 |

**CC#CN**

| ion formed | atom | proton affinity (kJ/mol) |
| --- | --- | --- |
| CC#C[NH3+] | N | 827 |

**CCCSCC(N)=O**

| ion formed | atom | proton affinity (kJ/mol) |
| --- | --- | --- |
| CCCSCC(N)=[OH+] | O | 889 |
| CCC[SH+]CC(N)=O | S | 863 |

**NC(=S)CC(F)(F)F**

| ion formed | atom | proton affinity (kJ/mol) |
| --- | --- | --- |
| NC(=[SH+])CC(F)(F)F | S | 849 |